Isomers of C13H16FN, computed (gas phase, 298.15 K, ±0.7 kcal/mol):

isomer: relative enthalpy (kcal/mol)
Nc1ccc([C@@H]2C=CCC[C@H]2CF)cc1: 0.0
C=C[C@@H](N/C=C/CF)c1ccc(C)cc1: 25.5
C=C(C)CN(C)/C=C/c1ccc(F)cc1: 25.6
C/N=C(\CC1CCC1)c1ccc(F)cc1: 26.9